# Conformers, computed (isolated molecules, atoms numbered as in the SMILES, hydrogens last, ±0.004 eV)

## CO/C(COC(C)=O)=N/CSC

| conformer | shape | ΔE (eV) |
| --- | --- | --- |
| 1 | C1-O2-C3-C4 -179°; O2-C3-C4-O5 34°; C3-C4-O5-C6 65°; C4-O5-C6-C7 -177°; C3-N9-C10-S11 -73° | 0.000 |
| 2 | C1-O2-C3-C4 -180°; O2-C3-C4-O5 -135°; C3-C4-O5-C6 66°; C4-O5-C6-C7 177°; C3-N9-C10-S11 -101° | 0.004 |
| 3 | C1-O2-C3-C4 179°; O2-C3-C4-O5 136°; C3-C4-O5-C6 -67°; C4-O5-C6-C7 -178°; C3-N9-C10-S11 101° | 0.007 |
| 4 | C1-O2-C3-C4 180°; O2-C3-C4-O5 -49°; C3-C4-O5-C6 -72°; C4-O5-C6-C7 179°; C3-N9-C10-S11 79° | 0.068 |
| 5 | C1-O2-C3-C4 177°; O2-C3-C4-O5 132°; C3-C4-O5-C6 -70°; C4-O5-C6-C7 -180°; C3-N9-C10-S11 -78° | 0.070 |

## CO/C(COC(C)=O)=N\CSC

| conformer | shape | ΔE (eV) |
| --- | --- | --- |
| 1 | C1-O2-C3-C4 -18°; O2-C3-C4-O5 -176°; C3-C4-O5-C6 -76°; C4-O5-C6-C7 170°; C3-N9-C10-S11 -79° | 0.000 |
| 2 | C1-O2-C3-C4 -15°; O2-C3-C4-O5 -66°; C3-C4-O5-C6 177°; C4-O5-C6-C7 178°; C3-N9-C10-S11 -83° | 0.021 |
| 3 | C1-O2-C3-C4 -6°; O2-C3-C4-O5 -68°; C3-C4-O5-C6 178°; C4-O5-C6-C7 178°; C3-N9-C10-S11 85° | 0.030 |
| 4 | C1-O2-C3-C4 -16°; O2-C3-C4-O5 -66°; C3-C4-O5-C6 176°; C4-O5-C6-C7 177°; C3-N9-C10-S11 105° | 0.035 |